# Geometry (computed, isolated molecules, Å, at the energy minimum)

29
C11H16OSi
C -1.53 -1.13 -0.24
C 0.79 -1.22 -3.23
H 1.37 0.93 4.16
H -0.93 3.35 1.45
H 2.84 1.45 0.96
H 1.89 2.79 0.32
O 0.00 0.48 0.64
H -2.45 -1.65 -0.01
C -1.05 -2.73 -3.59
C 0.14 -2.15 -4.04
C -0.92 -1.44 -1.53
H -0.38 3.34 3.13
H -1.66 2.25 2.62
H -1.71 -0.17 1.62
H 0.00 -0.10 3.75
C 2.10 2.21 1.22
H 1.71 -0.77 -3.57
C -1.56 -2.37 -2.35
H 1.60 -0.45 3.09
C -0.72 2.71 2.31
Si 0.56 1.43 1.88
C -1.12 -0.28 0.71
H 2.55 2.88 1.95
H -1.57 -3.45 -4.20
H -2.49 -2.82 -2.01
H 0.55 -2.42 -5.00
C 0.28 -0.87 -1.99
H 0.79 -0.15 -1.38
C 0.91 0.35 3.36

Structure: C[Si](C)(C)O/C=C\c1ccccc1

25
C7H15NOS
H -0.97 1.97 -3.01
H -0.74 -2.52 3.78
H -1.16 1.37 -0.66
H 0.22 2.08 -4.31
C -0.04 1.56 -3.39
H -0.02 -0.72 -1.51
H 0.08 -2.97 2.27
H -1.64 -2.53 2.24
H -1.18 1.39 1.79
H 1.76 -0.78 0.98
H 0.79 -2.11 0.34
C -0.34 -0.50 1.24
H 0.59 1.32 1.84
H -1.27 -0.82 0.75
O -0.34 -0.95 2.58
C 0.87 -0.40 -0.94
C 0.84 -1.03 0.44
H 1.75 -0.73 -1.50
C -0.67 -2.31 2.71
H -0.16 0.50 -3.62
N 0.93 1.05 -0.84
C -0.23 1.59 -0.13
S 1.34 1.86 -2.26
H -0.12 2.68 -0.09
C -0.29 1.02 1.28

Structure: COC1CCN(SC)CC1